Heats of reaction (computed, gas phase, 298.15 K, ±3 kJ/mol)

| reaction | type | reaction enthalpy (kJ/mol) | Gibbs energy of reaction (kJ/mol) |
| --- | --- | --- | --- |
| O=[N+]([O-])c1coc([N+](=O)[O-])c1O + O (water) ⇌ O=[N+]([O-])c1cocc1O + O[N+](=O)[O-] (nitric acid) | reverse of the nitration of the aromatic ring with nitric acid | 94 | 88 |
| O=[N+]([O-])c1occ(O)c1[N+](=O)[O-] + O (water) ⇌ O=[N+]([O-])c1cocc1O + O[N+](=O)[O-] (nitric acid) | reverse of the nitration of the aromatic ring with nitric acid | 62 | 57 |